# Geometry, computed (gas phase, Å, at the energy minimum)

## C=Cc1c(Cl)sc(C(C)=O)c1C(N)=O, C9H8ClNO2S

22
C9H8ClNO2S
C -1.16 -1.70 -3.22
C -0.37 -1.61 -2.15
C -0.68 -0.84 -0.94
C -1.93 -0.72 -0.37
Cl -3.40 -1.42 -0.88
S -1.94 0.22 1.05
C -0.23 0.44 0.98
C 0.39 1.23 2.08
C -0.51 2.17 2.84
O 1.56 1.12 2.37
C 0.31 -0.18 -0.14
C 1.72 -0.11 -0.65
N 2.72 -0.19 0.25
O 1.91 -0.05 -1.86
H -0.86 -2.29 -4.07
H -2.10 -1.17 -3.29
H 0.59 -2.12 -2.16
H 0.08 2.65 3.61
H -0.94 2.91 2.17
H -1.34 1.63 3.30
H 3.64 -0.04 -0.12
H 2.53 0.07 1.21

Rotational constants (GHz): 0.744, 0.479, 0.301

## C=Cc1c(F)c(S(N)(=O)=O)cc2c(S)cccc12, C12H10FNO2S2

28
C12H10FNO2S2
C 2.00 3.00 -0.99
C 0.80 2.56 -0.64
C 0.47 1.16 -0.32
C 1.30 0.38 0.44
F 2.45 0.89 0.91
C 1.00 -0.95 0.80
S 2.15 -1.93 1.72
N 2.45 -1.12 3.10
O 1.45 -3.12 2.09
O 3.36 -1.96 0.99
C -0.19 -1.50 0.40
C -1.11 -0.75 -0.37
C -2.36 -1.29 -0.78
S -2.87 -2.94 -0.39
C -3.20 -0.55 -1.58
C -2.83 0.74 -2.00
C -1.65 1.29 -1.60
C -0.76 0.57 -0.76
H 2.86 2.35 -1.07
H 2.16 4.05 -1.20
H -0.03 3.26 -0.58
H 1.66 -1.07 3.72
H 2.92 -0.24 2.96
H -0.40 -2.53 0.67
H -2.59 -2.90 0.92
H -4.16 -0.97 -1.87
H -3.50 1.29 -2.65
H -1.38 2.28 -1.94

Rotational constants (GHz): 0.463, 0.299, 0.190

## C=Cc1c(F)nc(O)c(N)c1C=O, C8H7FN2O2

20
C8H7FN2O2
C -2.72 -1.32 0.69
C -2.08 -0.21 1.10
C -0.70 0.14 0.76
C 0.10 0.70 1.73
F -0.40 0.95 2.94
N 1.39 1.00 1.60
C 1.95 0.74 0.44
O 3.25 1.04 0.27
C 1.28 0.18 -0.67
N 1.99 -0.06 -1.80
C -0.09 -0.08 -0.50
C -0.90 -0.42 -1.68
O -0.44 -0.73 -2.77
H -2.23 -2.05 0.06
H -3.73 -1.52 1.00
H -2.59 0.46 1.79
H 3.56 1.43 1.10
H 1.46 -0.33 -2.62
H 2.88 0.39 -1.90
H -1.98 -0.33 -1.55

Rotational constants (GHz): 0.954, 0.857, 0.460

## C=Cc1c(N(C)C)ccnc1OCN1CC[C@@H](C(C)C)C1, C17H27N3O

48
C17H27N3O
C -0.58 0.51 -1.79
C -0.90 -0.78 -1.96
C -1.38 -1.75 -0.97
C -2.04 -2.91 -1.40
N -2.40 -3.04 -2.76
C -2.75 -4.38 -3.20
C -3.36 -2.06 -3.24
C -2.31 -3.92 -0.47
C -1.94 -3.72 0.85
N -1.36 -2.60 1.30
C -1.10 -1.66 0.41
O -0.51 -0.54 0.84
C -0.09 -0.50 2.24
N 0.58 0.72 2.48
C -0.23 1.93 2.38
C 0.81 3.02 2.23
C 1.82 2.38 1.28
C 3.20 3.03 1.25
C 4.13 2.30 0.30
C 3.11 4.51 0.88
C 1.83 0.92 1.73
H -0.68 1.01 -0.84
H -0.21 1.08 -2.63
H -0.79 -1.20 -2.95
H -3.72 -4.71 -2.81
H -2.82 -4.37 -4.29
H -1.98 -5.09 -2.91
H -3.12 -1.07 -2.88
H -4.38 -2.32 -2.91
H -3.34 -2.05 -4.33
H -2.81 -4.83 -0.75
H -2.14 -4.48 1.59
H 0.56 -1.35 2.42
H -0.98 -0.58 2.86
H -0.86 2.04 3.27
H -0.89 1.91 1.50
H 1.28 3.23 3.19
H 0.38 3.95 1.85
H 1.40 2.43 0.26
H 3.61 2.96 2.27
H 3.74 2.34 -0.72
H 4.24 1.25 0.57
H 5.12 2.75 0.30
H 2.67 4.62 -0.12
H 2.50 5.07 1.58
H 4.10 4.96 0.85
H 1.90 0.24 0.88
H 2.69 0.73 2.39

Rotational constants (GHz): 0.642, 0.139, 0.126